## Reaction energies, computed (gas phase, 298.15 K, ±0.8 kcal/mol)

{"reaction": "O=[N+]([O-])CCc1cccc([N+](=O)[O-])c1 + ClCl → O=[N+]([O-])CCc1cc([N+](=O)[O-])ccc1Cl + Cl", "type": "chlorination of the aromatic ring", "reaction_enthalpy_kcal_per_mol": -28.7, "delta_g_kcal_per_mol": -28.0}
{"reaction": "O=[N+]([O-])CCc1cccc([N+](=O)[O-])c1 + O[N+](=O)[O-] → O=[N+]([O-])CCc1cc([N+](=O)[O-])cc([N+](=O)[O-])c1 + O", "type": "nitration of the aromatic ring with nitric acid", "reaction_enthalpy_kcal_per_mol": -26.6, "delta_g_kcal_per_mol": -25.1}
{"reaction": "O=[N+]([O-])CCc1cccc([N+](=O)[O-])c1 + C → CCc1cccc([N+](=O)[O-])c1 + C[N+](=O)[O-]", "type": "exchange of groups with methane", "reaction_enthalpy_kcal_per_mol": 4.1, "delta_g_kcal_per_mol": 0.7}
{"reaction": "O=[N+]([O-])CCc1cccc([N+](=O)[O-])c1 + ClCl → O=[N+]([O-])c1cccc(CC(Cl)[N+](=O)[O-])c1 + Cl", "type": "chlorination of a saturated carbon", "reaction_enthalpy_kcal_per_mol": -24.9, "delta_g_kcal_per_mol": -24.3}